## Geometry and vibrations of C[Si](C)(C)CSC(=O)CC#N, C7H13NOSSi, calculated (gas phase, Å, at the energy minimum)

Harmonic vibrations (cm^-1): 26, 38, 44, 64, 122, 147, 151, 165, 170, 187, 189, 208, 221, 252, 274, 345, 355, 424, 505, 591, 601, 648, 662, 681, 706, 712, 730, 774, 777, 802, 866, 873, 880, 921, 956, 1080, 1126, 1168, 1236, 1290, 1293, 1300, 1310, 1404, 1455, 1460, 1461, 1463, 1469, 1472, 1478, 1740, 2300, 3027, 3028, 3029, 3050, 3075, 3108, 3110, 3112, 3112, 3113, 3115, 3123, 3137
Zero-point energy: 116.8 kcal/mol
Entropy at 298.15 K (vibrations below 60 cm^-1 counted as 60): 520.2 J/(mol K)
Rotational constants (GHz): 1.316, 0.490, 0.458

24
C7H13NOSSi
C 1.53 -0.29 -0.64
Si 0.93 0.26 1.03
C 2.06 1.56 1.75
C 0.78 -1.20 2.18
C -0.78 1.05 0.87
S -2.00 -0.06 0.13
C -1.79 0.34 -1.56
O -1.08 1.22 -1.99
C -2.59 -0.58 -2.49
C -1.78 -1.74 -2.85
N -1.13 -2.65 -3.11
H 2.53 -0.72 -0.56
H 1.58 0.54 -1.35
H 0.88 -1.06 -1.07
H 3.07 1.17 1.88
H 1.70 1.89 2.73
H 2.12 2.43 1.10
H 0.44 -0.89 3.17
H 1.75 -1.69 2.30
H 0.08 -1.94 1.79
H -1.18 1.33 1.85
H -0.76 1.95 0.25
H -3.51 -0.92 -2.00
H -2.84 -0.01 -3.38